**Conformers, computed (isolated molecules, atoms numbered as in the SMILES, hydrogens last, ±0.4 kJ/mol)**

COC(=O)OB(O)[C@@H]1[C@H](NO)[C@]1(Cl)C#Cc1nnns1

conformer: shape | energy above the lowest (kJ/mol)
- 1: C1-O2-C3-O4 1°; O2-C3-O5-B6 174°; C3-O5-B6-O7 6°; O5-B6-O7-H24 -2°; O5-B6-C8-C9 106°; hydrogen bond O7-H···O4 1.88 Å | 0.0
- 2: C1-O2-C3-O4 0°; O2-C3-O5-B6 174°; C3-O5-B6-O7 6°; O5-B6-O7-H24 -1°; O5-B6-C8-C9 105°; hydrogen bond O7-H···O4 1.88 Å | 0.2
- 3: C1-O2-C3-O4 6°; O2-C3-O5-B6 34°; C3-O5-B6-O7 -169°; O5-B6-O7-H24 1°; O5-B6-C8-C9 117° | 9.3
- 4: C1-O2-C3-O4 1°; O2-C3-O5-B6 -160°; C3-O5-B6-O7 -169°; O5-B6-O7-H24 5°; O5-B6-C8-C9 -84°; hydrogen bond N10-H···O4 2.27 Å | 13.7

COC(=O)OB(O)N([C@@H](COc1nc(F)no1)SC)C(F)(F)F

- 1: C1-O2-C3-O4 0°; O2-C3-O5-B6 -179°; C3-O5-B6-O7 -2°; O5-B6-O7-H27 1°; O5-B6-N8-C9 169°; hydrogen bond O7-H···O4 1.85 Å | 0.0
- 2: C1-O2-C3-O4 177°; O2-C3-O5-B6 176°; C3-O5-B6-O7 -1°; O5-B6-O7-H27 2°; O5-B6-N8-C9 -18°; hydrogen bond O7-H···O4 1.83 Å | 10.4
- 3: C1-O2-C3-O4 -4°; O2-C3-O5-B6 -162°; C3-O5-B6-O7 -149°; O5-B6-O7-H27 8°; O5-B6-N8-C9 22° | 20.0
- 4: C1-O2-C3-O4 -177°; O2-C3-O5-B6 162°; C3-O5-B6-O7 -64°; O5-B6-O7-H27 180°; O5-B6-N8-C9 -4° | 27.1

COC(=O)OB(O)N1SC[C@@H](C(=O)OC)[C@@H]1Cl

- 1: C1-O2-C3-O4 -1°; O2-C3-O5-B6 180°; C3-O5-B6-O7 0°; O5-B6-O7-H21 1°; O5-B6-N8-S9 -1°; hydrogen bond O7-H···O4 1.90 Å | 0.0
- 2: C1-O2-C3-O4 -2°; O2-C3-O5-B6 -34°; C3-O5-B6-O7 -29°; O5-B6-O7-H21 177°; O5-B6-N8-S9 178° | 29.0

COC(=O)OB(O)N1SC[C@@H](C(=O)OC)[C@H]1Cl

- 1: C1-O2-C3-O4 0°; O2-C3-O5-B6 -180°; C3-O5-B6-O7 0°; O5-B6-O7-H21 0°; O5-B6-N8-S9 -179°; hydrogen bond O7-H···O4 1.91 Å | 0.0
- 2: C1-O2-C3-O4 0°; O2-C3-O5-B6 -180°; C3-O5-B6-O7 0°; O5-B6-O7-H21 -1°; O5-B6-N8-S9 2°; hydrogen bond O7-H···O4 1.90 Å | 3.6
- 3: C1-O2-C3-O4 0°; O2-C3-O5-B6 -178°; C3-O5-B6-O7 101°; O5-B6-O7-H21 -176°; O5-B6-N8-S9 175° | 25.3
- 4: C1-O2-C3-O4 -4°; O2-C3-O5-B6 -50°; C3-O5-B6-O7 -18°; O5-B6-O7-H21 -171°; O5-B6-N8-S9 175° | 26.3
- 5: C1-O2-C3-O4 3°; O2-C3-O5-B6 15°; C3-O5-B6-O7 81°; O5-B6-O7-H21 -176°; O5-B6-N8-S9 -179° | 35.2

COC(=O)OB(O)c1c(O)ccc(C(=O)Cl)c1COC(F)(F)F

- 1: C1-O2-C3-O4 -1°; O2-C3-O5-B6 -180°; C3-O5-B6-O7 -5°; O5-B6-O7-H27 4°; O5-B6-C8-C9 144°; hydrogen bond O7-H···O4 1.82 Å; hydrogen bond O10-H···O7 1.83 Å | 0.0
- 2: C1-O2-C3-O4 178°; O2-C3-O5-B6 176°; C3-O5-B6-O7 8°; O5-B6-O7-H27 -6°; O5-B6-C8-C9 -47°; hydrogen bond O7-H···O4 1.86 Å | 22.8
- 3: C1-O2-C3-O4 179°; O2-C3-O5-B6 178°; C3-O5-B6-O7 0°; O5-B6-O7-H27 1°; O5-B6-C8-C9 -55°; hydrogen bond O7-H···O4 1.82 Å | 32.6
- 4: C1-O2-C3-O4 0°; O2-C3-O5-B6 160°; C3-O5-B6-O7 172°; O5-B6-O7-H27 -5°; O5-B6-C8-C9 -55° | 41.1
- 5: C1-O2-C3-O4 1°; O2-C3-O5-B6 -4°; C3-O5-B6-O7 -1°; O5-B6-O7-H27 1°; O5-B6-C8-C9 54° | 43.3

COC(=O)OB(O)c1cnon1

- 1: C1-O2-C3-O4 0°; O2-C3-O5-B6 -179°; C3-O5-B6-O7 0°; O5-B6-O7-H16 0°; O5-B6-C8-C9 -180°; hydrogen bond O7-H···O4 1.87 Å | 0.0
- 2: C1-O2-C3-O4 0°; O2-C3-O5-B6 -180°; C3-O5-B6-O7 0°; O5-B6-O7-H16 0°; O5-B6-C8-C9 -1°; hydrogen bond O7-H···O4 1.89 Å | 2.7
- 3: C1-O2-C3-O4 180°; O2-C3-O5-B6 -179°; C3-O5-B6-O7 0°; O5-B6-O7-H16 -1°; O5-B6-C8-C9 -177°; hydrogen bond O7-H···O4 1.86 Å | 9.2
- 4: C1-O2-C3-O4 8°; O2-C3-O5-B6 65°; C3-O5-B6-O7 -172°; O5-B6-O7-H16 2°; O5-B6-C8-C9 -179° | 21.0
- 5: C1-O2-C3-O4 0°; O2-C3-O5-B6 166°; C3-O5-B6-O7 162°; O5-B6-O7-H16 -3°; O5-B6-C8-C9 1° | 25.3